**Vibrations (computed, gas phase, harmonic)**

N=C/C=C/Br, C3H4BrN:

Frequencies (harmonic, cm-1): 134, 164, 255, 319, 508, 734, 777, 864, 974, 1074, 1099, 1199, 1268, 1303, 1417, 1622, 1677, 3054, 3202, 3209, 3477
Zero-point energy: 169.5 kJ/mol
Entropy at 298.15 K (vibrations below 60 cm^-1 counted as 60): 323.7 J/(mol K)
Rotational constants (GHz): 32.632, 1.000, 0.970

N=C/C=C\Br, C3H4BrN:

Frequencies (harmonic, cm-1): 115, 150, 347, 368, 609, 679, 691, 866, 950, 1054, 1130, 1185, 1283, 1341, 1430, 1612, 1670, 3141, 3155, 3229, 3422
Zero-point energy: 170.0 kJ/mol
Entropy at 298.15 K (vibrations below 60 cm^-1 counted as 60): 324.6 J/(mol K)
Rotational constants (GHz): 11.182, 1.375, 1.224

N=C/C=C/C(F)(F)F, C4H4F3N:

Frequencies (harmonic, cm-1): 57, 139, 149, 183, 322, 356, 415, 505, 570, 606, 687, 768, 883, 897, 1005, 1074, 1105, 1163, 1181, 1262, 1290, 1314, 1350, 1420, 1658, 1726, 3059, 3193, 3205, 3477
Zero-point energy: 209.5 kJ/mol
Entropy at 298.15 K (vibrations below 60 cm^-1 counted as 60): 366.2 J/(mol K)
Rotational constants (GHz): 5.127, 0.934, 0.916

N=C/C=C\C(F)(F)F, C4H4F3N:

Frequencies (harmonic, cm-1): 35, 121, 135, 252, 301, 384, 450, 533, 560, 599, 732, 742, 841, 866, 995, 1046, 1126, 1165, 1188, 1238, 1283, 1302, 1422, 1452, 1638, 1701, 3152, 3165, 3219, 3423
Zero-point energy: 209.7 kJ/mol
Entropy at 298.15 K (vibrations below 60 cm^-1 counted as 60): 363.8 J/(mol K)
Rotational constants (GHz): 4.518, 1.200, 1.135

N=C/C=C/C(F)F, C4H5F2N:

Frequencies (harmonic, cm-1): 61, 154, 159, 181, 349, 429, 457, 552, 641, 767, 900, 999, 1053, 1091, 1105, 1114, 1170, 1240, 1280, 1319, 1376, 1409, 1429, 1657, 1725, 3060, 3107, 3177, 3180, 3477
Zero-point energy: 231.0 kJ/mol
Entropy at 298.15 K (vibrations below 60 cm^-1 counted as 60): 353.5 J/(mol K)
Rotational constants (GHz): 8.350, 1.045, 0.985